Geometry, calculated (isolated molecules, Å, at the energy minimum)

N#C[C@H]1C[C@@H]1/C=C\S, C6H7NS:

Rotational constants (GHz): 2.539, 1.198, 0.852

15
N#C[C@H]1C[C@@H]1/C=C\S C6H7NS
H 1.2846 -0.5577 -2.2010
C -0.5657 -1.1906 0.6776
C 0.0434 0.7504 -0.9076
C 0.9738 1.8439 -0.9728
S -0.7190 0.8319 2.5725
H 1.4593 -0.4571 0.2678
H 0.2422 1.2286 1.7314
H -0.9037 -2.1658 0.3499
C 0.4572 -0.4998 -0.1423
N 1.7400 2.7115 -0.9983
H -0.4709 -1.0523 -2.0702
C 0.3686 -0.5332 -1.6327
H -1.8287 -1.2550 2.3554
C -1.0862 -0.6928 1.8054
H -0.9949 1.0377 -0.8350

N#C/C=C/[C@H]1C[C@H]1Br, C6H6BrN:

Rotational constants (GHz): 2.599, 0.626, 0.526

14
N#C/C=C/[C@H]1C[C@H]1Br C6H6BrN
Br 2.5077 -0.5244 1.3249
C -0.0647 0.6811 -0.2888
C 0.7937 -1.3302 1.0998
H 0.9252 0.8785 -0.6800
H -0.1670 -2.7745 -0.2699
C 0.3888 -1.8501 -0.2305
C -0.7617 2.8757 -1.0266
C -1.0145 1.6186 -0.3977
C -0.2995 -0.6210 0.3411
N -0.5760 3.9005 -1.5344
H -2.0132 1.4603 -0.0148
H -1.2930 -0.7649 0.7443
H 0.5082 -1.8725 1.9860
H 1.0662 -1.6771 -1.0534

N#C/C=C/[C@H]1C[C@H]1Cl, C6H6ClN:

Rotational constants (GHz): 3.234, 0.912, 0.775

14
N#C/C=C/[C@H]1C[C@H]1Cl C6H6ClN
C 0.3661 -0.5297 0.7671
C 0.4532 -0.5607 -0.7054
H 1.5548 0.5210 -2.3121
C -0.7424 -0.2376 1.4549
C 0.8836 0.6599 -1.4808
C -0.7557 -0.2201 2.8841
H -0.8370 -0.2884 -2.5067
H -1.2696 0.7846 -1.0954
H 1.2725 -0.7658 1.3112
H -1.6747 -0.0048 0.9608
H 0.8576 -1.4833 -1.1020
N -0.7861 -0.2056 4.0420
C -0.5247 0.1745 -1.5834
Cl 1.2022 2.1560 -0.6342